**Effects of one substituent, computed (isolated molecules, 298.15 K, from a machine-learned potential, ±0.5 kcal/mol)**

**Bond dissociation enthalpy**

substituent,molecule,product,bond dissociation enthalpy (kcal/mol)
chloromethyl,CC(=O)OCC#CCCl,CC(=O)O[CH]C#CCCl + [H],86.8
ethyl,CCC#CCOC(C)=O,CCC#C[CH]OC(C)=O + [H],87.2
methyl,CC#CCOC(C)=O,CC#C[CH]OC(C)=O + [H],87.2
methoxymethyl,COCC#CCOC(C)=O,COCC#C[CH]OC(C)=O + [H],87.3
allyl,C=CCC#CCOC(C)=O,C=CCC#C[CH]OC(C)=O + [H],87.3
H,C#CCOC(C)=O,C#C[CH]OC(C)=O + [H],87.4
aminomethyl,CC(=O)OCC#CCN,CC(=O)O[CH]C#CCN + [H],87.5
cyanomethyl,CC(=O)OCC#CCC#N,CC(=O)O[CH]C#CCC#N + [H],87.7

**Hydrolysis of the C(=O)-N bond with O**

substituent,molecule,product,reaction enthalpy (kcal/mol)
fluoro,O=C(NC(F)Cc1ccccc1)c1ccccc1,NC(F)Cc1ccccc1 + O=C(O)c1ccccc1,1.3
chloro,O=C(NC(Cl)Cc1ccccc1)c1ccccc1,NC(Cl)Cc1ccccc1 + O=C(O)c1ccccc1,1.8
bromo,O=C(NC(Br)Cc1ccccc1)c1ccccc1,NC(Br)Cc1ccccc1 + O=C(O)c1ccccc1,1.8
mercapto,O=C(NC(S)Cc1ccccc1)c1ccccc1,NC(S)Cc1ccccc1 + O=C(O)c1ccccc1,4.7
hydroxy,O=C(NC(O)Cc1ccccc1)c1ccccc1,NC(O)Cc1ccccc1 + O=C(O)c1ccccc1,5.4
methyl,CC(Cc1ccccc1)NC(=O)c1ccccc1,CC(N)Cc1ccccc1 + O=C(O)c1ccccc1,5.7
amino,NC(Cc1ccccc1)NC(=O)c1ccccc1,NC(N)Cc1ccccc1 + O=C(O)c1ccccc1,6.1
H,O=C(NCCc1ccccc1)c1ccccc1,NCCc1ccccc1 + O=C(O)c1ccccc1,6.6

**Proton affinity**

substituent,molecule,product,proton affinity (kcal/mol)
nitro,O=[N+]([O-])N1CCN(F)CC1,O=[N+]([O-])[NH+]1CCN(F)CC1,191.5
fluoro,FN1CCN(F)CC1,FN1CC[NH+](F)CC1,201.8
mercapto,FN1CCN(S)CC1,FN1CC[NH+](S)CC1,208.3
hydroxy,ON1CCN(F)CC1,O[NH+]1CCN(F)CC1,210.2
methoxy,CON1CCN(F)CC1,CO[NH+]1CCN(F)CC1,214.4
ethyl,CCN1CCN(F)CC1,CC[NH+]1CCN(F)CC1,224.9
isopropyl,CC(C)N1CCN(F)CC1,CC(C)[NH+]1CCN(F)CC1,227.2
tert-butyl,CC(C)(C)N1CCN(F)CC1,CC(C)(C)[NH+]1CCN(F)CC1,229.1